## Computed effects of one substituent (isolated molecules, 298.15 K, from a machine-learned potential, ±2 kJ/mol)

### Bond dissociation enthalpy

| substituent | molecule | product | bond dissociation enthalpy (kJ/mol) |
| --- | --- | --- | --- |
| cyano | cyanocyclohexane, N#CC1CCCCC1 | N#CC1[CH]CCCC1 + [H] | 420.2 |
| carboxy | carboxycyclohexane, O=C(O)C1CCCCC1 | O=C(O)C1[CH]CCCC1 + [H] | 417.4 |
| trifluoromethyl | trifluoromethylcyclohexane, FC(F)(F)C1CCCCC1 | FC(F)(F)C1[CH]CCCC1 + [H] | 418.3 |
| cyclopropyl | cyclopropylcyclohexane, C1CCC(C2CC2)CC1 | [CH]1CCCCC1C1CC1 + [H] | 415.4 |
| acetoxy | acetoxycyclohexane, CC(=O)OC1CCCCC1 | CC(=O)OC1[CH]CCCC1 + [H] | 419.1 |
| chloro | chlorocyclohexane, ClC1CCCCC1 | ClC1[CH]CCCC1 + [H] | 411.6 |
| fluoro | fluorocyclohexane, FC1CCCCC1 | FC1[CH]CCCC1 + [H] | 419.2 |
| dimethylamino | dimethylaminocyclohexane, CN(C)C1CCCCC1 | CN(C)C1[CH]CCCC1 + [H] | 412.8 |
| amino | aminocyclohexane, NC1CCCCC1 | NC1[CH]CCCC1 + [H] | 417.6 |
| bromo | bromocyclohexane, BrC1CCCCC1 | BrC1[CH]CCCC1 + [H] | 402.7 |
| tert-butyl | tert-butylcyclohexane, CC(C)(C)C1CCCCC1 | CC(C)(C)C1[CH]CCCC1 + [H] | 411.3 |
| isopropyl | isopropylcyclohexane, CC(C)C1CCCCC1 | CC(C)C1[CH]CCCC1 + [H] | 412.4 |
| mercapto | mercaptocyclohexane, SC1CCCCC1 | SC1[CH]CCCC1 + [H] | 413.5 |
| methyl | methylcyclohexane, CC1CCCCC1 | CC1[CH]CCCC1 + [H] | 415.2 |
| carbamoyl | carbamoylcyclohexane, NC(=O)C1CCCCC1 | NC(=O)C1[CH]CCCC1 + [H] | 415.8 |
| formyl | formylcyclohexane, O=CC1CCCCC1 | O=CC1[CH]CCCC1 + [H] | 416.1 |
| vinyl | vinylcyclohexane, C=CC1CCCCC1 | C=CC1[CH]CCCC1 + [H] | 415.9 |
| hydroxymethyl | hydroxymethylcyclohexane, OCC1CCCCC1 | OCC1[CH]CCCC1 + [H] | 414.9 |
| methylthio | methylthiocyclohexane, CSC1CCCCC1 | CSC1[CH]CCCC1 + [H] | 413.8 |
| H | cyclohexane, C1CCCCC1 | [CH]1CCCCC1 + [H] | 414.1 |
| acetamido | acetamidocyclohexane, CC(=O)NC1CCCCC1 | CC(=O)NC1[CH]CCCC1 + [H] | 416.2 |
| ethyl | ethylcyclohexane, CCC1CCCCC1 | CCC1[CH]CCCC1 + [H] | 414.1 |
| acetyl | acetylcyclohexane, CC(=O)C1CCCCC1 | CC(=O)C1[CH]CCCC1 + [H] | 413.8 |
| phenyl | phenylcyclohexane, c1ccc(C2CCCCC2)cc1 | [CH]1CCCCC1c1ccccc1 + [H] | 413.9 |
| methoxy | methoxycyclohexane, COC1CCCCC1 | COC1[CH]CCCC1 + [H] | 416.5 |
| ethynyl | ethynylcyclohexane, C#CC1CCCCC1 | C#CC1[CH]CCCC1 + [H] | 418.6 |
| aminomethyl | aminomethylcyclohexane, NCC1CCCCC1 | NCC1[CH]CCCC1 + [H] | 414.4 |
| benzyl | benzylcyclohexane, c1ccc(CC2CCCCC2)cc1 | [CH]1CCCCC1Cc1ccccc1 + [H] | 415.3 |
| nitro | nitrocyclohexane, O=[N+]([O-])C1CCCCC1 | O=[N+]([O-])C1[CH]CCCC1 + [H] | 417.3 |
| hydroxy | cyclohexanol, OC1CCCCC1 | OC1[CH]CCCC1 + [H] | 417.3 |
| methoxycarbonyl | methoxycarbonylcyclohexane, COC(=O)C1CCCCC1 | COC(=O)C1[CH]CCCC1 + [H] | 417.1 |
| methylsulfonyl | methylsulfonylcyclohexane, CS(=O)(=O)C1CCCCC1 | CS(=O)(=O)C1[CH]CCCC1 + [H] | 417.6 |

| substituent | molecule | product | bond dissociation enthalpy (kJ/mol) |
| --- | --- | --- | --- |
| formyl | CC(C)c1ccc2ccc(C=O)nc2c1 | CC(C)c1ccc2c[c]c(C=O)nc2c1 + [H] | 482.4 |
| carboxy | CC(C)c1ccc2ccc(C(=O)O)nc2c1 | CC(C)c1ccc2c[c]c(C(=O)O)nc2c1 + [H] | 485.3 |
| bromo | CC(C)c1ccc2ccc(Br)nc2c1 | CC(C)c1ccc2c[c]c(Br)nc2c1 + [H] | 479.0 |
| mercapto | CC(C)c1ccc2ccc(S)nc2c1 | CC(C)c1ccc2c[c]c(S)nc2c1 + [H] | 475.4 |
| amino | CC(C)c1ccc2ccc(N)nc2c1 | CC(C)c1ccc2c[c]c(N)nc2c1 + [H] | 471.6 |
| hydroxy | CC(C)c1ccc2ccc(O)nc2c1 | CC(C)c1ccc2c[c]c(O)nc2c1 + [H] | 480.2 |
| H | CC(C)c1ccc2cccnc2c1 | CC(C)c1ccc2c[c]cnc2c1 + [H] | 474.2 |
| tert-butyl | CC(C)c1ccc2ccc(C(C)(C)C)nc2c1 | CC(C)c1ccc2c[c]c(C(C)(C)C)nc2c1 + [H] | 467.1 |
| dimethylamino | CC(C)c1ccc2ccc(N(C)C)nc2c1 | CC(C)c1ccc2c[c]c(N(C)C)nc2c1 + [H] | 462.4 |
| methylsulfonyl | CC(C)c1ccc2ccc(S(C)(=O)=O)nc2c1 | CC(C)c1ccc2c[c]c(S(C)(=O)=O)nc2c1 + [H] | 484.7 |
| nitro | CC(C)c1ccc2ccc([N+](=O)[O-])nc2c1 | CC(C)c1ccc2c[c]c([N+](=O)[O-])nc2c1 + [H] | 482.7 |
| chloro | CC(C)c1ccc2ccc(Cl)nc2c1 | CC(C)c1ccc2c[c]c(Cl)nc2c1 + [H] | 479.6 |
| vinyl | C=Cc1ccc2ccc(C(C)C)cc2n1 | C=Cc1[c]cc2ccc(C(C)C)cc2n1 + [H] | 469.0 |
| methoxycarbonyl | COC(=O)c1ccc2ccc(C(C)C)cc2n1 | COC(=O)c1[c]cc2ccc(C(C)C)cc2n1 + [H] | 481.1 |
| trifluoromethyl | CC(C)c1ccc2ccc(C(F)(F)F)nc2c1 | CC(C)c1ccc2c[c]c(C(F)(F)F)nc2c1 + [H] | 479.0 |
| acetyl | CC(=O)c1ccc2ccc(C(C)C)cc2n1 | CC(=O)c1[c]cc2ccc(C(C)C)cc2n1 + [H] | 481.7 |
| methylthio | CSc1ccc2ccc(C(C)C)cc2n1 | CSc1[c]cc2ccc(C(C)C)cc2n1 + [H] | 475.4 |
| ethynyl | C#Cc1ccc2ccc(C(C)C)cc2n1 | C#Cc1[c]cc2ccc(C(C)C)cc2n1 + [H] | 477.0 |
| cyclopropyl | CC(C)c1ccc2ccc(C3CC3)nc2c1 | CC(C)c1ccc2c[c]c(C3CC3)nc2c1 + [H] | 472.6 |
| methoxy | COc1ccc2ccc(C(C)C)cc2n1 | COc1[c]cc2ccc(C(C)C)cc2n1 + [H] | 479.4 |
| carbamoyl | CC(C)c1ccc2ccc(C(N)=O)nc2c1 | CC(C)c1ccc2c[c]c(C(N)=O)nc2c1 + [H] | 484.1 |
| ethyl | CCc1ccc2ccc(C(C)C)cc2n1 | CCc1[c]cc2ccc(C(C)C)cc2n1 + [H] | 471.6 |
| acetamido | CC(=O)Nc1ccc2ccc(C(C)C)cc2n1 | CC(=O)Nc1[c]cc2ccc(C(C)C)cc2n1 + [H] | 476.9 |
| acetoxy | CC(=O)Oc1ccc2ccc(C(C)C)cc2n1 | CC(=O)Oc1[c]cc2ccc(C(C)C)cc2n1 + [H] | 478.0 |
| hydroxymethyl | CC(C)c1ccc2ccc(CO)nc2c1 | CC(C)c1ccc2c[c]c(CO)nc2c1 + [H] | 474.7 |
| isopropyl | CC(C)c1ccc2ccc(C(C)C)nc2c1 | CC(C)c1ccc2c[c]c(C(C)C)nc2c1 + [H] | 471.1 |
| methyl | Cc1ccc2ccc(C(C)C)cc2n1 | Cc1[c]cc2ccc(C(C)C)cc2n1 + [H] | 471.4 |
| aminomethyl | CC(C)c1ccc2ccc(CN)nc2c1 | CC(C)c1ccc2c[c]c(CN)nc2c1 + [H] | 471.8 |
| cyano | CC(C)c1ccc2ccc(C#N)nc2c1 | CC(C)c1ccc2c[c]c(C#N)nc2c1 + [H] | 480.2 |
| fluoro | CC(C)c1ccc2ccc(F)nc2c1 | CC(C)c1ccc2c[c]c(F)nc2c1 + [H] | 481.3 |

### Imine formation with methylamine with CN

| substituent | molecule | product | reaction enthalpy (kJ/mol) |
| --- | --- | --- | --- |
| H | C=CCCCC=O | C=CCCCC=NC + O | -17.0 |
| methyl | C=CCC(C)CC=O | C=CCC(C)CC=NC + O | -19.7 |
| dihydroxyboryl | C=CCC(CC=O)B(O)O | C=CCC(CC=NC)B(O)O + O | -30.6 |
| allyl | C=CCC(CC=C)CC=O | C=CCC(CC=C)CC=NC + O | -20.6 |
| cyclobutyl | C=CCC(CC=O)C1CCC1 | C=CCC(CC=NC)C1CCC1 + O | -17.5 |
| 4-fluorophenyl | C=CCC(CC=O)c1ccc(F)cc1 | C=CCC(CC=NC)c1ccc(F)cc1 + O | -20.4 |